Relaxed molecules, calculated positions (Å). Atoms in the order of the SMILES, hydrogens last

O=C/C(CBr)=N\O

11
O=C/C(CBr)=N\O
O -0.838 -0.764 1.968
C -0.897 -0.789 0.760
C 0.089 -0.034 -0.068
C 0.991 0.934 0.607
Br 0.011 2.569 1.018
N 0.232 -0.165 -1.337
O -0.648 -1.091 -1.882
H -1.659 -1.365 0.226
H 1.335 0.553 1.562
H 1.811 1.216 -0.040
H -0.426 -1.060 -2.814

Bonds of each atom but hydrogen, with their lengths:
O1: C2 1.210
C2: O1 1.210, C3 1.493, H8 1.094
C3: C2 1.493, C4 1.485, N6 1.284
C4: C3 1.485, Br5 1.950, H9 1.084, H10 1.082
Br5: C4 1.950
N6: C3 1.284, O7 1.389
O7: N6 1.389, H11 0.959

Double bonds: O1=C2, C3=N6

COBCC#N

12
COBCC#N
C -0.319 -1.892 0.929
O 0.154 -0.784 0.170
B -0.453 0.402 0.208
C 0.116 1.588 -0.668
C 1.303 1.267 -1.448
N 2.244 1.002 -2.065
H -1.212 -1.627 1.491
H -0.540 -2.706 0.243
H 0.469 -2.202 1.610
H -1.421 0.580 0.889
H 0.334 2.439 -0.019
H -0.672 1.932 -1.342

Bonds of each atom but hydrogen, with their lengths:
C1: O2 1.424, H7 1.088, H8 1.087, H9 1.087
O2: C1 1.424, B3 1.333
B3: O2 1.333, C4 1.580, H10 1.197
C4: B3 1.580, C5 1.456, H11 1.092, H12 1.092
C5: C4 1.456, N6 1.156
N6: C5 1.156

Triple bond: C5#N6

C#CCC/N=C(\CC)OC

23
C#CCC/N=C(\CC)OC
C -3.029 -0.471 -1.164
C -2.598 -0.686 -0.058
C -2.035 -0.954 1.263
C -0.505 -0.992 1.237
N 0.018 0.331 0.971
C 0.570 0.574 -0.144
C 0.847 -0.345 -1.301
C 2.176 -1.075 -1.116
O 1.057 1.807 -0.404
C 0.916 2.762 0.644
H -3.420 -0.278 -2.131
H -2.353 -0.176 1.958
H -2.417 -1.906 1.633
H -0.157 -1.296 2.223
H -0.177 -1.752 0.523
H 0.880 0.265 -2.201
H 0.028 -1.051 -1.414
H 2.155 -1.710 -0.231
H 2.991 -0.361 -0.998
H 2.394 -1.701 -1.980
H 1.377 3.670 0.271
H 1.416 2.416 1.547
H -0.135 2.928 0.872

Bonds of each atom but hydrogen, with their lengths:
C1: C2 1.206, H11 1.061
C2: C1 1.206, C3 1.461
C3: C2 1.461, C4 1.531, H12 1.091, H13 1.090
C4: C3 1.531, N5 1.447, H14 1.089, H15 1.093
N5: C4 1.447, C6 1.268
C6: N5 1.268, C7 1.503, O9 1.351
C7: C6 1.503, C8 1.528, H16 1.088, H17 1.087
C8: C7 1.528, H18 1.089, H19 1.090, H20 1.089
O9: C6 1.351, C10 1.425
C10: O9 1.425, H21 1.084, H22 1.089, H23 1.088

Double bond: N5=C6
Triple bond: C1#C2

COC(C[N+](=O)[O-])OC

18
COC(C[N+](=O)[O-])OC
C -1.420 0.784 -1.858
O -0.151 0.768 -1.220
C 0.030 -0.361 -0.423
C 1.495 -0.302 -0.009
N 1.791 -1.460 0.876
O 1.813 -2.561 0.349
O 1.970 -1.238 2.063
O -0.850 -0.429 0.657
C -0.785 0.667 1.565
H -1.432 1.656 -2.504
H -2.226 0.853 -1.128
H -1.558 -0.118 -2.459
H -0.162 -1.277 -0.987
H 2.128 -0.398 -0.885
H 1.721 0.602 0.544
H -0.789 1.618 1.032
H 0.099 0.600 2.199
H -1.673 0.595 2.184

Bonds of each atom but hydrogen, with their lengths:
C1: O2 1.420, H10 1.085, H11 1.090, H12 1.093
O2: C1 1.420, C3 1.394
C3: O2 1.394, C4 1.524, O8 1.395, H13 1.093
C4: C3 1.524, N5 1.487, H14 1.085, H15 1.084
N5: C4 1.487, O6 1.221, O7 1.221
O6: N5 1.221
O7: N5 1.221
O8: C3 1.395, C9 1.425
C9: O8 1.425, H16 1.090, H17 1.090, H18 1.085

Double bond: N5=O6

CP(C)[C@H]1CC[C@@H]1c1ccc(N)cc1

32
CP(C)[C@H]1CC[C@@H]1c1ccc(N)cc1
C 0.157 0.614 -2.562
P -0.830 1.966 -1.800
C 0.272 3.387 -2.179
C -0.369 1.701 -0.048
C -0.939 2.651 1.032
C -1.091 1.427 1.960
C -1.057 0.522 0.704
C -0.392 -0.816 0.739
C 0.913 -0.973 1.208
C 1.537 -2.213 1.215
C 0.868 -3.347 0.750
N 1.515 -4.585 0.699
C -0.435 -3.203 0.276
C -1.048 -1.955 0.275
H 0.132 0.711 -3.647
H -0.275 -0.350 -2.296
H 1.195 0.636 -2.226
H 0.235 3.605 -3.246
H -0.077 4.270 -1.646
H 1.306 3.185 -1.895
H 0.718 1.618 0.057
H -1.911 3.045 0.730
H -0.307 3.471 1.365
H -0.197 1.278 2.566
H -1.970 1.365 2.598
H -2.073 0.413 0.316
H 1.460 -0.114 1.575
H 2.553 -2.306 1.578
H 2.251 -4.691 1.377
H 0.890 -5.375 0.720
H -0.969 -4.068 -0.097
H -2.062 -1.866 -0.098

Bonds of each atom but hydrogen, with their lengths:
C1: P2 1.839, H15 1.090, H16 1.089, H17 1.091
P2: C1 1.839, C3 1.838, C4 1.831
C3: P2 1.838, H18 1.090, H19 1.089, H20 1.091
C4: P2 1.831, C5 1.547, C7 1.558, H21 1.095
C5: C4 1.547, C6 1.544, H22 1.091, H23 1.088
C6: C5 1.544, C7 1.548, H24 1.090, H25 1.088
C7: C4 1.558, C6 1.548, C8 1.495, H26 1.093
C8: C7 1.495, C9 1.396, C14 1.394
C9: C8 1.396, C10 1.388, H27 1.082
C10: C9 1.388, C11 1.396, H28 1.083
C11: C10 1.396, N12 1.398, C13 1.394
N12: C11 1.398, H29 1.006, H30 1.008
C13: C11 1.394, C14 1.390, H31 1.083
C14: C8 1.394, C13 1.390, H32 1.084

Aromatic bonds: C8:C9, C8:C14, C9:C10, C10:C11, C11:C13, C13:C14

C=C(/C=C/C(=O)O)CN

18
C=C(/C=C/C(=O)O)CN
C 0.564 0.824 2.046
C 0.439 0.413 0.775
C -0.791 -0.258 0.371
C -1.054 -0.722 -0.860
C -2.345 -1.379 -1.131
O -3.235 -1.557 -0.336
O -2.432 -1.780 -2.419
C 1.516 0.611 -0.267
N 2.734 1.288 0.138
H 1.453 1.326 2.398
H -0.233 0.659 2.758
H -1.555 -0.392 1.128
H -0.363 -0.639 -1.684
H -3.297 -2.196 -2.510
H 1.790 -0.366 -0.669
H 1.085 1.166 -1.104
H 3.193 0.785 0.885
H 2.531 2.216 0.483

Bonds of each atom but hydrogen, with their lengths:
C1: C2 1.342, H10 1.080, H11 1.081
C2: C1 1.342, C3 1.458, C8 1.512
C3: C2 1.458, C4 1.342, H12 1.084
C4: C3 1.342, C5 1.474, H13 1.079
C5: C4 1.474, O6 1.207, O7 1.352
O6: C5 1.207
O7: C5 1.352, H14 0.964
C8: C2 1.512, N9 1.451, H15 1.091, H16 1.093
N9: C8 1.451, H17 1.011, H18 1.011

Double bonds: C1=C2, C3=C4, C5=O6

C=C(/C=C\C(N)=O)C(C)C

23
C=C(/C=C\C(N)=O)C(C)C
C -0.761 -1.466 -0.723
C -0.186 -0.752 0.252
C -1.001 -0.052 1.269
C -1.896 0.937 1.140
C -2.336 1.711 -0.056
N -1.654 1.564 -1.222
O -3.259 2.501 0.056
C 1.308 -0.659 0.469
C 2.116 -1.630 -0.378
C 1.785 0.777 0.241
H -1.838 -1.514 -0.811
H -0.176 -2.030 -1.436
H -0.818 -0.396 2.283
H -2.403 1.286 2.029
H -1.043 0.781 -1.362
H -2.034 2.040 -2.021
H 1.479 -0.899 1.524
H 1.798 -2.660 -0.225
H 2.021 -1.397 -1.439
H 3.171 -1.557 -0.119
H 1.662 1.053 -0.808
H 1.222 1.489 0.843
H 2.841 0.872 0.494

Bonds of each atom but hydrogen, with their lengths:
C1: C2 1.338, H11 1.082, H12 1.081
C2: C1 1.338, C3 1.479, C8 1.513
C3: C2 1.479, C4 1.340, H13 1.086
C4: C3 1.340, C5 1.491, H14 1.081
C5: C4 1.491, N6 1.359, O7 1.220
N6: C5 1.359, H15 1.003, H16 1.005
O7: C5 1.220
C8: C2 1.513, C9 1.521, C10 1.530, H17 1.095
C9: C8 1.521, H18 1.089, H19 1.090, H20 1.089
C10: C8 1.530, H21 1.092, H22 1.089, H23 1.090

Double bonds: C1=C2, C3=C4, C5=O7

O=C1OC[C@H](B(O)O)[C@@H]1B(O)O

20
O=C1OC[C@H](B(O)O)[C@@H]1B(O)O
O -0.452 -1.473 2.784
C -0.705 -0.865 1.776
O -1.912 -0.915 1.191
C -1.859 -0.271 -0.097
C -0.690 0.706 -0.026
B -0.099 1.105 -1.429
O 1.005 1.914 -1.565
O -0.664 0.610 -2.555
C 0.250 -0.010 0.973
B 1.492 -0.920 0.488
O 1.868 -1.981 1.231
O 2.248 -0.653 -0.609
H -1.704 -1.038 -0.854
H -2.819 0.208 -0.264
H -1.049 1.620 0.461
H 1.298 2.315 -0.747
H -0.234 0.916 -3.356
H 0.696 0.691 1.684
H 1.299 -2.107 2.001
H 2.030 0.149 -1.087

Bonds of each atom but hydrogen, with their lengths:
O1: C2 1.204
C2: O1 1.204, O3 1.342, C9 1.513
O3: C2 1.342, C4 1.441
C4: O3 1.441, C5 1.525, H13 1.089, H14 1.086
C5: C4 1.525, B6 1.574, C9 1.547, H15 1.096
B6: C5 1.574, O7 1.375, O8 1.354
O7: B6 1.375, H16 0.957
O8: B6 1.354, H17 0.959
C9: C2 1.513, C5 1.547, B10 1.614, H18 1.094
B10: C9 1.614, O11 1.349, O12 1.359
O11: B10 1.349, H19 0.966
O12: B10 1.359, H20 0.959

Double bond: O1=C2